Isomers, computed (gas phase, 298.15 K)

C6H9F3OS2 (±0.2 kcal/mol)

isomer: relative enthalpy (kcal/mol)
CS[C@@H]1C[C@H](OC(F)(F)F)CS1: 0.4
CS[C@@H]1C[C@@H](OC(F)(F)F)CS1: 0.0

C11H15NOS (±0.2 kcal/mol)

C=C[C@@H](CCO)N/C=C/c1cccs1: 2.0
C=C[C@@H](CCO)N/C=C\c1cccs1: 0.0

C12H12N2OS2 (±0.7 kcal/mol)

c1cc2c(cc1CCCc1cnon1)SCS2: 29.7
Sc1ccncc1OCc1snc2c1CCC2: 0.0